# Computed reaction thermochemistry (isolated molecules, 298.15 K, ±4 kJ/mol)

reaction: heat of reaction (kJ/mol)
- O=C(Cc1ccc(Cl)cc1Cl)OO[N+](=O)[O-] + Cl ⇌ O=C(Cc1ccc(Cl)cc1)OO[N+](=O)[O-] + ClCl: 121
- CCc1ccc(Cl)cc1 + O=COO[N+](=O)[O-] ⇌ O=C(Cc1ccc(Cl)cc1)OO[N+](=O)[O-] + C: -40
- O=C(Cc1ccc(Cl)c([N+](=O)[O-])c1)OO[N+](=O)[O-] + O ⇌ O=C(Cc1ccc(Cl)cc1)OO[N+](=O)[O-] + O[N+](=O)[O-]: 94
- CC(=O)OO[N+](=O)[O-] + Cc1ccc(Cl)cc1 ⇌ O=C(Cc1ccc(Cl)cc1)OO[N+](=O)[O-] + C: -4
- O=C(Cc1ccc(Cl)cc1[N+](=O)[O-])OO[N+](=O)[O-] + O ⇌ O=C(Cc1ccc(Cl)cc1)OO[N+](=O)[O-] + O[N+](=O)[O-]: 112
- O=C(Cc1ccc(Cl)c(Cl)c1)OO[N+](=O)[O-] + Cl ⇌ O=C(Cc1ccc(Cl)cc1)OO[N+](=O)[O-] + ClCl: 113
- O=C(OO[N+](=O)[O-])C(Cl)c1ccc(Cl)cc1 + Cl ⇌ O=C(Cc1ccc(Cl)cc1)OO[N+](=O)[O-] + ClCl: 99
- C#CC(Cl)OCOCc1ccc(Cl)cc1 + Cl ⇌ C#CCOCOCc1ccc(Cl)cc1 + ClCl: 124
- C#CCOCOCc1ccc(Cl)c(Cl)c1 + Cl ⇌ C#CCOCOCc1ccc(Cl)cc1 + ClCl: 113
- C#CCOCOCc1ccc(Cl)cc1Cl + Cl ⇌ C#CCOCOCc1ccc(Cl)cc1 + ClCl: 122
- C#CCOCOCc1ccc(Cl)cc1[N+](=O)[O-] + O ⇌ C#CCOCOCc1ccc(Cl)cc1 + O[N+](=O)[O-]: 111
- C#CCOC(Cl)OCc1ccc(Cl)cc1 + Cl ⇌ C#CCOCOCc1ccc(Cl)cc1 + ClCl: 134
- C#CCOCOCc1ccc(Cl)c([N+](=O)[O-])c1 + O ⇌ C#CCOCOCc1ccc(Cl)cc1 + O[N+](=O)[O-]: 97
- C#CCOCOC + Cc1ccc(Cl)cc1 ⇌ C#CCOCOCc1ccc(Cl)cc1 + C: -19
- C=CCOCOCc1ccc(Cl)cc1 ⇌ C#CCOCOCc1ccc(Cl)cc1 + [H][H]: 175